Conformers, calculated (isolated molecules, atoms numbered as in the SMILES, hydrogens last, machine-learned potential, ±0.1 kcal/mol):

Oc1snnc1C(F)(F)F:

conformer	shape	energy above the lowest (kcal/mol)
1	H11-O1-C2-S3 -180°; N5-C6-C7-F8 -180°	0.00
2	H11-O1-C2-S3 0°; N5-C6-C7-F8 0°	3.62

Oc1snnc1/C=C\c1conn1:

conformer	shape	energy above the lowest (kcal/mol)
1	H14-O1-C2-S3 -150°; N5-C6-C7-C8 154°; C7-C8-C9-C10 -166°; hydrogen bond O1-H···N13 1.70 Å	0.00
2	H14-O1-C2-S3 -1°; N5-C6-C7-C8 3°; C7-C8-C9-C10 -4°	1.33
3	H14-O1-C2-S3 -176°; N5-C6-C7-C8 6°; C7-C8-C9-C10 -3°	1.48
4	H14-O1-C2-S3 177°; N5-C6-C7-C8 139°; C7-C8-C9-C10 -15°	2.18

S/C(=C/C1CCC1)[C@@]12CCCC[C@@H]1CSCS2:

conformer	shape	energy above the lowest (kcal/mol)
1	H18-S1-C2-C3 -130°; C2-C3-C4-C5 -91°; S1-C2-C8-C9 42°	0.00
2	H18-S1-C2-C3 14°; C2-C3-C4-C5 -101°; S1-C2-C8-C9 -147°	0.74
3	H18-S1-C2-C3 16°; C2-C3-C4-C5 173°; S1-C2-C8-C9 -158°	0.93
4	H18-S1-C2-C3 -19°; C2-C3-C4-C5 -158°; S1-C2-C8-C9 33°	1.97
5	H18-S1-C2-C3 111°; C2-C3-C4-C5 -106°; S1-C2-C8-C9 -132°	2.17

S/C(=C\C1CCC1)[C@@]12CCCC[C@@H]1CSCS2:

conformer	shape	energy above the lowest (kcal/mol)
1	H18-S1-C2-C3 -161°; C2-C3-C4-C5 -102°; S1-C2-C8-C9 69°; C2 on C8 equatorial; S17 on C8 axial; C14 on C13 equatorial; C2 on C8 axial; C9 on C8 equatorial; C12 on C13 axial	0.00
2	H18-S1-C2-C3 -25°; C2-C3-C4-C5 -166°; S1-C2-C8-C9 -77°; C2 on C8 equatorial; S17 on C8 axial; C14 on C13 equatorial; C2 on C8 axial; C9 on C8 equatorial; C12 on C13 axial	0.26
3	H18-S1-C2-C3 22°; C2-C3-C4-C5 -88°; S1-C2-C8-C9 76°; C2 on C8 equatorial; S17 on C8 axial; C14 on C13 equatorial; C2 on C8 axial; C9 on C8 equatorial; C12 on C13 axial	0.58
4	H18-S1-C2-C3 -169°; C2-C3-C4-C5 -180°; S1-C2-C8-C9 72°; C2 on C8 equatorial; S17 on C8 axial; C14 on C13 equatorial; C2 on C8 axial; C9 on C8 equatorial; C12 on C13 axial	0.60
5	H18-S1-C2-C3 -14°; C2-C3-C4-C5 -68°; S1-C2-C8-C9 -78°; C2 on C8 equatorial; S17 on C8 axial; C14 on C13 equatorial; C2 on C8 axial; C9 on C8 equatorial; C12 on C13 axial	0.66

S/C(C[C@@H](NCc1ccccc1)c1nc[nH]n1)=C(/S)c1nnon1:

conformer	shape	energy above the lowest (kcal/mol)
1	H25-S1-C2-C3 -174°; S1-C2-C3-C4 83°; C2-C3-C4-N5 67°; C3-C4-N5-C6 -144°; C4-N5-C6-C7 76°	0.00
2	H25-S1-C2-C3 12°; S1-C2-C3-C4 78°; C2-C3-C4-N5 74°; C3-C4-N5-C6 -146°; C4-N5-C6-C7 70°; hydrogen bond N5-H···N14 2.30 Å	0.71
3	H25-S1-C2-C3 -6°; S1-C2-C3-C4 79°; C2-C3-C4-N5 73°; C3-C4-N5-C6 -142°; C4-N5-C6-C7 71°	0.89
4	H25-S1-C2-C3 46°; S1-C2-C3-C4 -94°; C2-C3-C4-N5 64°; C3-C4-N5-C6 -165°; C4-N5-C6-C7 68°	2.12
5	H25-S1-C2-C3 71°; S1-C2-C3-C4 -68°; C2-C3-C4-N5 -170°; C3-C4-N5-C6 -173°; C4-N5-C6-C7 -179°	4.55

S[C@@H](CC1C[C@H]2CCCCC[C@@H]2C1)C1(/N=N/c2cnccn2)CC1:

conformer	shape	energy above the lowest (kcal/mol)
1	H25-S1-C2-C3 -179°; S1-C2-C3-C4 -176°; C2-C3-C4-C5 -177°; S1-C2-C14-N15 -68°; C2-C14-N15-N16 177°	0.00
2	H25-S1-C2-C3 70°; S1-C2-C3-C4 -66°; C2-C3-C4-C5 -64°; S1-C2-C14-N15 -66°; C2-C14-N15-N16 180°	0.58
3	H25-S1-C2-C3 -49°; S1-C2-C3-C4 -171°; C2-C3-C4-C5 73°; S1-C2-C14-N15 147°; C2-C14-N15-N16 -15°	0.64
4	H25-S1-C2-C3 65°; S1-C2-C3-C4 -160°; C2-C3-C4-C5 70°; S1-C2-C14-N15 84°; C2-C14-N15-N16 -173°	2.25
5	H25-S1-C2-C3 -41°; S1-C2-C3-C4 -67°; C2-C3-C4-C5 -159°; S1-C2-C14-N15 167°; C2-C14-N15-N16 172°	2.32